Computed positions (Å) and forces (eV/Å, ±0.009), distorted molecules. Atoms in the order of the SMILES, hydrogens last

# N#CC/C=C/C=C\C=C\c1ccccc1

Energy above the relaxed shape: 7.147 eV

28
positions, forces
N -6.191 -1.005 3.046 4.050 4.266 -3.232
C -5.426 -0.224 2.475 -9.862 -10.407 6.524
C -4.557 0.594 2.010 8.364 4.104 -4.788
C -3.209 0.712 2.752 3.356 -2.243 -5.908
C -1.954 0.413 1.976 -6.652 1.844 5.635
C -0.783 0.379 2.587 7.484 -0.473 4.820
C 0.598 0.220 2.043 -7.927 -0.278 -1.644
C 0.633 -0.036 0.598 2.201 0.990 0.922
C 1.884 -0.087 0.062 1.778 -0.008 1.587
C 2.273 -0.113 -1.300 0.639 -2.068 -1.422
C 1.459 -0.432 -2.319 -8.197 2.412 -3.834
C 1.719 -0.438 -3.702 0.024 -1.128 -2.112
C 3.030 -0.634 -4.245 -3.128 2.206 15.572
C 4.014 -0.556 -3.254 -3.964 0.632 3.528
C 3.522 -0.332 -1.788 5.254 -0.392 -1.485
H -4.916 1.538 2.029 -1.637 3.343 0.173
H -4.309 0.524 0.867 -0.486 -0.497 1.928
H -3.093 0.699 3.761 -0.220 0.178 2.809
H -1.995 0.375 1.007 -0.599 -0.373 -5.406
H -0.785 0.421 3.803 -0.108 0.101 -2.985
H 1.319 0.134 2.766 2.148 -0.155 0.939
H -0.246 0.022 -0.063 0.469 -0.092 0.724
H 2.831 -0.141 0.717 -1.828 0.295 -0.488
H 0.213 -0.229 -2.182 3.303 -0.864 -0.053
H 0.936 -0.392 -4.540 0.596 -0.235 2.006
H 3.269 -0.713 -5.082 3.064 -1.209 -13.138
H 5.029 -0.585 -3.469 1.655 -0.256 0.012
H 4.284 -0.419 -0.995 0.223 0.305 -0.685

# C#CCC(=O)OC(=O)Cc1ccc(Cl)cc1

Energy above the relaxed shape: 4.213 eV

25
positions, forces
C -2.005 -0.438 0.935 2.119 0.248 4.149
C -2.286 -0.041 -0.151 -0.518 -0.132 -2.090
C -2.663 0.162 -1.536 -4.091 -1.177 -0.023
C -1.942 1.242 -2.227 6.056 -7.109 4.373
O -2.317 2.009 -2.917 -3.967 7.238 -5.811
O -0.466 1.185 -2.056 -0.339 -1.802 0.616
C 0.123 -0.129 -2.006 2.014 3.835 0.712
O -0.394 -1.082 -2.445 -0.664 -1.665 -0.432
C 1.615 -0.017 -1.430 -3.631 -1.277 1.350
C 1.506 -0.012 0.155 0.329 -6.098 -6.093
C 1.426 -1.374 0.656 0.649 3.925 3.499
C 1.410 -1.320 2.105 0.148 -5.474 -1.354
C 1.364 -0.130 2.839 -0.015 -5.906 -0.474
Cl 1.149 -0.379 4.458 -0.097 0.596 2.346
C 1.287 0.939 2.135 -1.561 9.637 5.659
C 1.345 1.095 0.830 0.255 4.104 -2.744
H -1.487 -0.410 1.949 -1.312 -0.454 -1.955
H -2.758 -0.858 -2.105 0.787 2.099 0.848
H -3.768 0.547 -1.569 1.760 -0.640 0.214
H 2.097 -0.840 -1.919 0.507 -0.675 0.508
H 2.040 0.844 -1.775 0.919 2.444 -0.870
H 1.490 -2.211 -0.021 -0.066 -0.175 0.418
H 1.406 -2.402 2.692 -0.014 3.047 -1.421
H 1.071 1.997 2.938 0.746 -2.946 -2.731
H 1.316 2.095 0.261 -0.010 -1.642 1.305